Electron affinities of radicals (computed, isolated molecules, 298.15 K, machine-learned potential, ±1.5 kJ/mol)

| radical | anion | electron affinity (kJ/mol) |
| --- | --- | --- |
| CB[S] | CB[S-] | 233 |